**Calculated bond strengths (gas phase, 298.15 K, some bonds left out, ±2 kJ/mol)**

CC(=O)CCC(CN)C(N)=O:

| bond | radicals formed | bond dissociation enthalpy (kJ/mol) |
| --- | --- | --- |
| C-C | CC(=O)CC[CH]C(N)=O + [CH2]N | 330 |
| C-C | C[C]=O + [CH2]CC(CN)C(N)=O | 358 |
| C-C | [CH3] + NCC(CC[C]=O)C(N)=O | 360 |
| C-C | [CH2]C(C)=O + [CH2]C(CN)C(N)=O | 360 |
| C-C | [CH2]CC(C)=O + NC[CH]C(N)=O | 362 |
| C-N | [CH2]C(CCC(C)=O)C(N)=O + [NH2] | 368 |
| C-C | CC(=O)CC[CH]CN + N[C]=O | 376 |
| C-H | CC(=O)CC[C](CN)C(N)=O + [H] | 390 |
| C-H | CC(=O)[CH]CC(CN)C(N)=O + [H] | 390 |
| C-H | CC(=O)CCC([CH]N)C(N)=O + [H] | 390 |
| C-H | [CH2]C(=O)CCC(CN)C(N)=O + [H] | 405 |
| C-H | CC(=O)C[CH]C(CN)C(N)=O + [H] | 416 |
| N-H | CC(=O)CCC(C[NH])C(N)=O + [H] | 419 |
| C-N | CC(=O)CCC([C]=O)CN + [NH2] | 426 |
| N-H | CC(=O)CCC(CN)C([NH])=O + [H] | 483 |

C#CCOC(C)=S:

| bond | radicals formed | bond dissociation enthalpy (kJ/mol) |
| --- | --- | --- |
| C-O | C#C[CH2] + CC([O])=S | 208 |
| C-H | C#C[CH]OC(C)=S + [H] | 368 |
| C-C | C#CCO[C]=S + [CH3] | 380 |
| C-H | C#CCOC([CH2])=S + [H] | 383 |
| C-O | C#CC[O] + C[C]=S | 399 |
| C-C | [C]#C + [CH2]OC(C)=S | 506 |
| C-H | [C]#CCOC(C)=S + [H] | 560 |

N#CC(CC(F)(F)F)c1ccc(Cl)cc1:

| bond | radicals formed | bond dissociation enthalpy (kJ/mol) |
| --- | --- | --- |
| C-C | N#C[CH]c1ccc(Cl)cc1 + [CH2]C(F)(F)F | 297 |
| C-H | N#C[C](CC(F)(F)F)c1ccc(Cl)cc1 + [H] | 338 |
| C-C | N#C[CH]CC(F)(F)F + Clc1cc[c]cc1 | 393 |
| C-Cl | N#CC(CC(F)(F)F)c1cc[c]cc1 + [Cl] | 405 |
| C-C | [CH2]C(C#N)c1ccc(Cl)cc1 + F[C](F)F | 418 |
| C-H | N#CC([CH]C(F)(F)F)c1ccc(Cl)cc1 + [H] | 431 |
| C-C | [C]#N + FC(F)(F)C[CH]c1ccc(Cl)cc1 | 435 |
| C-H | N#CC(CC(F)(F)F)c1[c]cc(Cl)cc1 + [H] | 473 |
| C-H | N#CC(CC(F)(F)F)c1c[c]c(Cl)cc1 + [H] | 481 |
| C-F | N#CC(C[C](F)F)c1ccc(Cl)cc1 + [F] | 528 |

BCOC(F)(F)F:

| bond | radicals formed | bond dissociation enthalpy (kJ/mol) |
| --- | --- | --- |
| C-H | B[CH]OC(F)(F)F + [H] | 354 |
| C-O | B[CH2] + [O]C(F)(F)F | 372 |
| C-B | [BH2] + [CH2]OC(F)(F)F | 431 |
| B-H | [BH]COC(F)(F)F + [H] | 442 |
| C-F | BCO[C](F)F + [F] | 540 |

C=COB(O)c1nnc(Cc2nn[nH]n2)c(C#N)n1:

| bond | radicals formed | bond dissociation enthalpy (kJ/mol) |
| --- | --- | --- |
| C-H | C=COB(O)c1nnc([CH]c2nn[nH]n2)c(C#N)n1 + [H] | 363 |
| C-C | C=COB(O)c1nn[c]c(C#N)n1 + [CH2]c1nn[nH]n1 | 390 |
| C-C | [CH2]c1nnc(B(O)OC=C)nc1C#N + [c]1nn[nH]n1 | 425 |
| C-O | [CH]=C + N#Cc1nc(B([O])O)nnc1Cc1nn[nH]n1 | 453 |
| C-H | C=[C]OB(O)c1nnc(Cc2nn[nH]n2)c(C#N)n1 + [H] | 464 |
| N-H | C=COB(O)c1nnc(CC2=N[N]N=N2)c(C#N)n1 + [H] | 467 |
| C-H | [CH]=COB(O)c1nnc(Cc2nn[nH]n2)c(C#N)n1 + [H] | 482 |
| C-B | C=CO[B]O + N#Cc1n[c]nnc1Cc1nn[nH]n1 | 494 |
| B-O | C=C[O] + N#Cc1nc([B]O)nnc1Cc1nn[nH]n1 | 496 |
| C-C | C=COB(O)c1n[c]c(Cc2nn[nH]n2)nn1 + [C]#N | 501 |
| O-H | C=COB([O])c1nnc(Cc2nn[nH]n2)c(C#N)n1 + [H] | 503 |
| B-O | C=CO[B]c1nnc(Cc2nn[nH]n2)c(C#N)n1 + [OH] | 635 |

FCC=Cc1cccc(-c2ccncc2)c1:

| bond | radicals formed | bond dissociation enthalpy (kJ/mol) |
| --- | --- | --- |
| C-H | F[CH]C=Cc1cccc(-c2ccncc2)c1 + [H] | 334 |
| C-F | [F] + [CH2]C=Cc1cccc(-c2ccncc2)c1 | 387 |
| C-C | [CH2]F + [CH]=Cc1cccc(-c2ccncc2)c1 | 432 |
| C-H | FCC=[C]c1cccc(-c2ccncc2)c1 + [H] | 437 |
| C-H | FCC=Cc1cccc(-c2c[c]ncc2)c1 + [H] | 450 |
| C-H | FC[C]=Cc1cccc(-c2ccncc2)c1 + [H] | 460 |
| C-H | FCC=Cc1[c]c(-c2ccncc2)ccc1 + [H] | 469 |
| C-H | FCC=Cc1[c]ccc(-c2ccncc2)c1 + [H] | 471 |
| C-H | FCC=Cc1c[c]cc(-c2ccncc2)c1 + [H] | 472 |
| C-H | FCC=Cc1cccc(-c2[c]cncc2)c1 + [H] | 473 |
| C-H | FCC=Cc1cc[c]c(-c2ccncc2)c1 + [H] | 473 |
| C-C | [CH]=CCF + [c]1cccc(-c2ccncc2)c1 | 490 |
| C-C | FCC=Cc1c[c]ccc1 + [c]1ccncc1 | 492 |